Electron affinities of radicals, computed (gas phase, 298.15 K, ±2 kJ/mol)

radical                 anion                    electron affinity (kJ/mol)
COc1cc([NH])no1         COc1cc([NH-])no1         186.8
COc1cc([NH])on1         COc1cc([NH-])on1         204.9
COc1cc([N]C(C)=O)no1    COc1cc([N-]C(C)=O)no1    296.0
[CH2]C(=O)Nc1cc(OC)on1  [CH2-]C(=O)Nc1cc(OC)on1  204.8
[CH2]C(=O)Oc1cc(OC)no1  [CH2-]C(=O)Oc1cc(OC)no1  251.9
COc1cc([S])no1          COc1cc([S-])no1          264.5